Geometry, calculated (gas phase, Å, at the energy minimum):

NC(=O)COB(O)[C@@H]1CS1, C4H8BNO3S

Rotational constants (GHz): 3.502, 0.438, 0.411

18
C4H8BNO3S
H 0.61 2.22 -0.21
C 0.23 -1.67 1.19
H -1.10 1.95 -0.56
N 0.51 0.75 -2.97
H 0.67 0.85 -3.95
O 0.06 0.23 -0.44
O 0.07 2.96 -2.71
H 0.17 0.40 2.70
C -0.09 1.61 -0.78
C 0.17 1.84 -2.25
S 0.82 -2.05 2.89
C -0.79 -2.29 2.09
H -1.05 -3.32 1.91
O 0.00 0.80 1.84
B 0.10 -0.14 0.86
H 0.55 -0.15 -2.52
H -1.58 -1.66 2.47
H 0.64 -2.33 0.44

O=S(=O)(Nc1cncs1)[C@@H]1CCC[C@@H]2c3[nH]cnc3[C@H]21, C12H14N4O2S2

Rotational constants (GHz): 0.417, 0.256, 0.181

34
C12H14N4O2S2
C 0.95 1.30 2.79
C -0.32 -1.39 -2.97
C 1.34 0.77 1.43
H -1.73 0.66 -1.93
N -2.07 -0.24 -1.62
H 1.65 0.98 3.56
H 3.38 1.93 -2.64
H 0.37 -0.56 -3.04
C -0.48 0.73 3.07
H -0.16 -1.37 2.59
H -0.59 0.52 4.13
C 2.73 1.67 -1.82
C 0.09 0.81 0.47
C -1.50 -1.35 -2.27
S -2.32 -2.86 -2.41
H 4.12 1.95 -0.24
C 1.09 1.15 -0.63
S -2.35 -0.29 0.01
H 1.65 -0.27 1.53
H 0.91 2.39 2.81
H -0.30 -1.32 0.30
N 1.45 1.34 -1.94
H -0.52 1.69 0.71
H -1.84 -0.88 2.58
H -1.22 1.49 2.83
O -3.06 -1.49 0.27
C 2.10 1.37 0.25
H -1.01 -4.44 -3.73
N -0.05 -2.58 -3.59
C -0.83 -0.56 2.29
C -0.74 -0.42 0.74
O -2.90 0.99 0.34
C -1.01 -3.43 -3.37
N 3.19 1.69 -0.52

O=S(=O)(Nc1cncs1)[C@@H]1CCC[C@H]2c3[nH]cnc3[C@H]12, C12H14N4O2S2

Rotational constants (GHz): 0.477, 0.242, 0.202

34
C12H14N4O2S2
N -3.30 -1.42 -0.43
C 2.10 4.13 -1.84
H 1.46 -2.06 3.33
C -0.57 -1.89 2.53
C 1.68 -1.21 1.37
H -0.83 2.93 -1.39
H -3.99 -2.14 -0.34
H -1.22 -1.41 3.26
H -4.05 -0.41 -2.15
H 0.88 -0.42 3.21
H 2.80 4.95 -1.83
C 0.89 -1.38 2.69
H -0.46 -2.22 0.43
S 2.64 2.53 -2.22
N -2.29 0.41 -1.28
C 1.04 -0.15 0.42
N 0.84 4.25 -1.54
O 2.76 -0.47 -1.50
H -0.55 0.56 1.61
S 1.35 -0.56 -1.28
C -0.44 -0.10 0.75
C -1.68 -0.02 -0.13
N 0.63 0.64 -2.15
C 0.22 3.02 -1.60
O 0.63 -1.75 -1.62
H 2.70 -0.92 1.59
C -0.95 -1.53 1.11
C -2.26 -1.11 0.42
C 1.03 1.98 -1.94
H -0.38 0.53 -2.20
H -0.63 -2.97 2.70
C -3.28 -0.45 -1.40
H 1.73 -2.17 0.85
H 1.51 0.83 0.55

CC(=O)CN(C/C=N\O)c1ccccc1B(O)O, C11H15BN2O4

Rotational constants (GHz): 0.438, 0.374, 0.251

33
C11H15BN2O4
H 1.37 2.19 0.19
H -1.06 -2.17 3.26
H 0.49 -1.80 2.44
H -2.26 1.24 1.06
C -1.87 -0.55 -2.31
H -1.77 -1.06 -3.26
O 3.76 2.23 -0.40
H 0.97 0.96 2.42
C -0.80 -0.12 2.75
C -3.24 0.56 -0.70
H -3.97 -0.18 -2.58
H -0.48 1.85 1.99
C -0.87 0.25 -0.27
C -0.74 -0.44 -1.50
H -4.20 0.94 -0.37
H 2.66 -0.39 1.06
O 0.61 -1.50 -3.31
H 4.68 2.53 -0.42
O 1.46 -1.65 -1.07
H -0.98 -1.85 1.51
N 3.84 1.05 0.36
C -0.00 0.87 1.92
B 0.53 -1.22 -1.98
C 1.40 1.11 -0.01
H 1.35 -2.05 -3.57
H 1.38 1.01 -1.10
C -0.58 -1.59 2.48
O -1.56 0.27 3.61
C -3.11 -0.06 -1.93
C 2.68 0.54 0.51
N 0.25 0.43 0.57
H 2.19 -2.15 -1.46
C -2.13 0.73 0.12

C=C[C@@H](C=O)OC=N, C5H7NO2

Rotational constants (GHz): 3.234, 1.560, 1.244

15
C5H7NO2
H -1.42 2.77 -0.38
H -3.22 1.42 -0.03
H 2.91 -1.76 -1.16
C -0.19 -0.43 1.44
C 1.51 -0.44 -0.32
H -0.60 -0.70 -0.63
O -0.10 1.28 -0.28
C 0.08 -0.11 -0.02
H -0.29 -1.51 1.65
C 1.87 -1.53 -1.00
O -0.23 0.39 2.32
H 1.14 -2.20 -1.42
N -2.34 0.91 -0.03
H 2.25 0.23 0.09
C -1.37 1.70 -0.22

O=[N+]([O-])c1ccc(/C=C/CO)cc1, C9H9NO3

Rotational constants (GHz): 3.099, 0.284, 0.264

22
C9H9NO3
C 1.00 1.19 0.61
O 3.71 -0.17 3.36
H -0.58 -1.77 0.07
H -0.76 1.82 -1.22
H -1.94 -0.04 -4.01
H -2.10 -0.94 -1.19
H 0.98 2.22 0.29
N 2.93 -1.00 2.92
H -3.88 0.64 -2.10
O 2.91 -2.18 3.25
H 2.65 1.46 1.97
C -0.90 0.78 -0.92
H 1.09 -2.50 1.74
C 0.07 0.29 0.07
C -1.91 0.10 -1.45
C 0.11 -1.05 0.48
C 1.04 -1.48 1.41
C -2.85 0.69 -2.46
C 1.94 -0.55 1.93
H -2.60 1.74 -2.63
C 1.93 0.78 1.54
O -2.84 -0.04 -3.68